**Computed conformers (gas phase, atoms numbered as in the SMILES, hydrogens last, ±0.1 kcal/mol)**

CS(=O)(=O)c1cccc2ncn(C(=O)O)c12

| conformer | shape | energy above the lowest (kcal/mol) |
| --- | --- | --- |
| 1 | C1-S2-C5-C6 -95°; C11-N12-C13-O14 134°; N12-C13-O15-H24 177° | 0.00 |
| 2 | C1-S2-C5-C6 -112°; C11-N12-C13-O14 19°; N12-C13-O15-H24 9°; hydrogen bond O15-H···O4 1.60 Å | 1.82 |
| 3 | C1-S2-C5-C6 -91°; C11-N12-C13-O14 -41°; N12-C13-O15-H24 175° | 2.01 |
| 4 | C1-S2-C5-C6 -37°; C11-N12-C13-O14 41°; N12-C13-O15-H24 -171° | 3.06 |

COC(CBr)(Cc1ccccc1)OC

| conformer | shape | energy above the lowest (kcal/mol) |
| --- | --- | --- |
| 1 | C1-O2-C3-C4 -59°; O2-C3-C4-Br5 -178°; O2-C3-C6-C7 69°; C3-C6-C7-C8 -74°; O2-C3-O13-C14 64° | 0.00 |
| 2 | C1-O2-C3-C4 -173°; O2-C3-C4-Br5 172°; O2-C3-C6-C7 -68°; C3-C6-C7-C8 -68°; O2-C3-O13-C14 -59° | 1.42 |
| 3 | C1-O2-C3-C4 -177°; O2-C3-C4-Br5 -161°; O2-C3-C6-C7 -169°; C3-C6-C7-C8 -74°; O2-C3-O13-C14 57° | 1.69 |
| 4 | C1-O2-C3-C4 176°; O2-C3-C4-Br5 41°; O2-C3-C6-C7 166°; C3-C6-C7-C8 -106°; O2-C3-O13-C14 -61° | 2.35 |

C[S@](=O)NC(=O)NC(=O)O

| conformer | shape | energy above the lowest (kcal/mol) |
| --- | --- | --- |
| 1 | C1-S2-N4-C5 -163°; S2-N4-C5-O6 16°; N4-C5-N7-C8 6°; C5-N7-C8-O9 -2°; N7-C8-O10-H16 -179°; hydrogen bond N4-H···O9 1.91 Å | 0.00 |
| 2 | C1-S2-N4-C5 -81°; S2-N4-C5-O6 16°; N4-C5-N7-C8 5°; C5-N7-C8-O9 -2°; N7-C8-O10-H16 180°; hydrogen bond N4-H···O9 1.96 Å | 0.57 |
| 3 | C1-S2-N4-C5 -180°; S2-N4-C5-O6 150°; N4-C5-N7-C8 180°; C5-N7-C8-O9 179°; N7-C8-O10-H16 3°; hydrogen bond N7-H···O3 2.12 Å; hydrogen bond O10-H···O6 1.70 Å | 3.09 |
| 4 | C1-S2-N4-C5 -82°; S2-N4-C5-O6 18°; N4-C5-N7-C8 6°; C5-N7-C8-O9 179°; N7-C8-O10-H16 180° | 4.30 |

COC(=O)CC(=O)OC[Si](C)(C)C

| conformer | shape | energy above the lowest (kcal/mol) |
| --- | --- | --- |
| 1 | C1-O2-C3-O4 0°; O2-C3-C5-C6 -175°; C3-C5-C6-O7 -105°; C5-C6-O8-C9 -175°; C6-O8-C9-Si10 89° | 0.00 |
| 2 | C1-O2-C3-O4 0°; O2-C3-C5-C6 174°; C3-C5-C6-O7 -97°; C5-C6-O8-C9 -174°; C6-O8-C9-Si10 89° | 0.02 |
| 3 | C1-O2-C3-O4 1°; O2-C3-C5-C6 -169°; C3-C5-C6-O7 -107°; C5-C6-O8-C9 -175°; C6-O8-C9-Si10 89° | 0.03 |
| 4 | C1-O2-C3-O4 -2°; O2-C3-C5-C6 -62°; C3-C5-C6-O7 140°; C5-C6-O8-C9 178°; C6-O8-C9-Si10 -175° | 0.85 |
| 5 | C1-O2-C3-O4 1°; O2-C3-C5-C6 -175°; C3-C5-C6-O7 -105°; C5-C6-O8-C9 -176°; C6-O8-C9-Si10 169° | 1.15 |

CC(C)/C=C/C=N/CCO

| conformer | shape | energy above the lowest (kcal/mol) |
| --- | --- | --- |
| 1 | C1-C2-C4-C5 -118°; C4-C5-C6-N7 -180°; C6-N7-C8-C9 131°; N7-C8-C9-O10 58°; C8-C9-O10-H25 -46°; hydrogen bond O10-H···N7 2.30 Å | 0.00 |
| 2 | C1-C2-C4-C5 -121°; C4-C5-C6-N7 -179°; C6-N7-C8-C9 132°; N7-C8-C9-O10 57°; C8-C9-O10-H25 -45°; hydrogen bond O10-H···N7 2.28 Å | 0.18 |
| 3 | C1-C2-C4-C5 -3°; C4-C5-C6-N7 179°; C6-N7-C8-C9 129°; N7-C8-C9-O10 57°; C8-C9-O10-H25 -45°; hydrogen bond O10-H···N7 2.28 Å | 0.19 |
| 4 | C1-C2-C4-C5 -118°; C4-C5-C6-N7 -180°; C6-N7-C8-C9 -109°; N7-C8-C9-O10 71°; C8-C9-O10-H25 -165° | 2.09 |

CC(C)/C=C\C=N/CCO

| conformer | shape | energy above the lowest (kcal/mol) |
| --- | --- | --- |
| 1 | C1-C2-C4-C5 -116°; C4-C5-C6-N7 -178°; C6-N7-C8-C9 169°; N7-C8-C9-O10 56°; C8-C9-O10-H25 -49°; hydrogen bond O10-H···N7 2.26 Å | 0.00 |
| 2 | C1-C2-C4-C5 -122°; C4-C5-C6-N7 174°; C6-N7-C8-C9 103°; N7-C8-C9-O10 -66°; C8-C9-O10-H25 65° | 1.42 |
| 3 | C1-C2-C4-C5 124°; C4-C5-C6-N7 -61°; C6-N7-C8-C9 -143°; N7-C8-C9-O10 -57°; C8-C9-O10-H25 46°; hydrogen bond O10-H···N7 2.25 Å | 2.12 |
| 4 | C1-C2-C4-C5 -119°; C4-C5-C6-N7 180°; C6-N7-C8-C9 -180°; N7-C8-C9-O10 180°; C8-C9-O10-H25 -180° | 2.66 |